Enthalpies of isomers (calculated, isolated molecules, 298.15 K)

**C14H21F3N2O2S (±0.014 eV)**

{"isomer": "CN(C)[C@@H]1[C@@H]2SCC[C@@H]2[C@H]2CN[C@H](C(F)(F)F)C[C@]21C(=O)O", "delta_h_relative_to_the_lowest_isomer_listed_ev": 0.000}
{"isomer": "CN(C)[C@@H]1[C@@H]2SCC[C@@H]2[C@@H]2CN[C@H](C(F)(F)F)C[C@@]21C(=O)O", "delta_h_relative_to_the_lowest_isomer_listed_ev": 0.149}
{"isomer": "CN(C)[C@@H]1[C@@H]2SCC[C@@H]2[C@H]2CN[C@H](C(F)(F)F)C[C@@]21C(=O)O", "delta_h_relative_to_the_lowest_isomer_listed_ev": 0.388}
{"isomer": "CN(C)[C@@H]1[C@@H]2SCC[C@H]2[C@@H]2CN[C@H](C(F)(F)F)C[C@]21C(=O)O", "delta_h_relative_to_the_lowest_isomer_listed_ev": 0.787}

**C5H6ClN3 (±0.018 eV)**

{"isomer": "NCc1cnc(Cl)nc1", "delta_h_relative_to_the_lowest_isomer_listed_ev": 0.000}
{"isomer": "C=Cn1c(Cl)cnc1N", "delta_h_relative_to_the_lowest_isomer_listed_ev": 0.416}
{"isomer": "NNc1cccnc1Cl", "delta_h_relative_to_the_lowest_isomer_listed_ev": 0.686}
{"isomer": "NCc1ccc(Cl)nn1", "delta_h_relative_to_the_lowest_isomer_listed_ev": 0.865}

**C9H15P (±0.009 eV)**

{"isomer": "CC#C[C@@H]1CC[C@H]1P(C)C", "delta_h_relative_to_the_lowest_isomer_listed_ev": 0.000}
{"isomer": "CC#C[C@@H]1CC[C@@H]1P(C)C", "delta_h_relative_to_the_lowest_isomer_listed_ev": 0.027}

**C16H23N3 (±0.04 eV)**

{"isomer": "c1cc(CCC[C@@H]2N[C@@H]3NCC[C@@]34CC[C@@H]24)ccn1", "delta_h_relative_to_the_lowest_isomer_listed_ev": 0.000}
{"isomer": "CC(C)[C@@H]1C[C@H]([C@@H](C)c2cc[nH]n2)[C@@H]2C[C@]2(C#N)C1", "delta_h_relative_to_the_lowest_isomer_listed_ev": 0.080}
{"isomer": "c1ccc(/N=N/[C@@H]2CCCC[C@H]3CCCN[C@H]32)cc1", "delta_h_relative_to_the_lowest_isomer_listed_ev": 0.192}
{"isomer": "c1ccc(/N=N/[C@@H]2CC[C@H]3CCNC[C@@H]3CC2)cc1", "delta_h_relative_to_the_lowest_isomer_listed_ev": 0.251}
{"isomer": "CC(C)(C)[C@@]1(C#Cc2[nH]cc3c2NCC3)CCCN1", "delta_h_relative_to_the_lowest_isomer_listed_ev": 1.232}

**C10H12BrN (±0.01 eV)**

{"isomer": "Br[C@@H]1CC[C@H](c2ccncc2)C1", "delta_h_relative_to_the_lowest_isomer_listed_ev": 0.000}
{"isomer": "Br[C@@H]1CC[C@@H](c2ccncc2)C1", "delta_h_relative_to_the_lowest_isomer_listed_ev": 0.000}

**C11H11FO (±0.01 eV)**

{"isomer": "Cc1ccc(CC(=O)/C=C/F)cc1", "delta_h_relative_to_the_lowest_isomer_listed_ev": 0.000}
{"isomer": "Cc1ccc(CC(=O)/C=C\\F)cc1", "delta_h_relative_to_the_lowest_isomer_listed_ev": 0.064}

**C10H15N3O2SSi (±0.03 eV)**

{"isomer": "C[Si](C)(C)NC(=S)Nc1ccc([N+](=O)[O-])cc1", "delta_h_relative_to_the_lowest_isomer_listed_ev": 0.000}
{"isomer": "C[Si](C)(C)c1nnc(OCCO)c2nscc12", "delta_h_relative_to_the_lowest_isomer_listed_ev": 0.074}

**C15H25N (±0.03 eV)**

{"isomer": "CC(C)(C)CNc1cccc(C(C)(C)C)c1", "delta_h_relative_to_the_lowest_isomer_listed_ev": 0.000}
{"isomer": "CC(C)(C)[C@@]1(C#N)CCC[C@H]2CCC[C@H]2C1", "delta_h_relative_to_the_lowest_isomer_listed_ev": 0.178}
{"isomer": "CC(C)(C)c1ccc(CN)cc1C(C)(C)C", "delta_h_relative_to_the_lowest_isomer_listed_ev": 0.941}
{"isomer": "C#C[C@@]12CCCC[C@H]1CC[C@H](C(C)(C)C)N2", "delta_h_relative_to_the_lowest_isomer_listed_ev": 1.444}